Calculated geometry (gas phase, Å, at the energy minimum):

28
C11H12O4S
H 1.7330 1.8240 -2.0487
H 2.8052 -1.1460 2.1312
H 0.8266 1.0290 -0.7087
H -2.5712 -0.5794 1.1450
C -0.6075 0.5532 -3.2842
C -0.6572 0.4742 2.6652
H 2.4727 0.4866 3.9602
C 0.4014 0.8093 3.5028
C 1.8367 -0.6893 2.2794
C -1.5966 -0.7773 0.7029
C -1.8235 0.4547 -2.7496
S 0.8469 -0.2564 -2.6783
H 0.2520 1.5189 4.3040
C -2.1793 -0.3099 -1.5191
O 0.4641 -1.4428 -1.9702
H -0.4346 1.0851 -4.2097
H -2.6655 0.8982 -3.2645
H -1.6304 0.9237 2.8147
H -1.5590 -1.8142 0.3768
O 1.7330 -0.3431 -3.8003
C 1.5264 0.8931 -1.5277
C -0.4753 -0.4413 1.6320
C 0.7782 -1.0244 1.4441
O -1.4421 0.0614 -0.4694
H 0.9182 -1.7278 0.6335
O -3.0550 -1.1327 -1.4954
H 2.4531 0.4443 -1.1748
C 1.6498 0.2289 3.3088

Structure: CS(=O)(=O)/C=C\C(=O)OCc1ccccc1

18
C5H7BrO4S
O 0.7935 0.1353 -1.3401
O -1.7283 -1.0270 2.0849
H 0.7302 -1.5328 0.8986
S -1.6244 -1.5219 0.7472
C -1.6714 -0.1212 -0.3761
H 0.6992 2.7771 0.6588
C 0.4062 0.9603 -0.5525
C -0.0223 -2.2265 0.5363
Br 3.4573 3.7611 0.0067
H -0.0299 -3.1298 1.1426
H 0.1318 -2.4627 -0.5119
C 2.3944 2.3271 -0.5344
H -1.4399 -0.4737 -1.3778
H 2.8515 1.6699 -1.2586
H -2.6954 0.2369 -0.3053
O -2.5985 -2.4315 0.2216
C 1.1650 2.1265 -0.0650
O -0.8190 0.9329 0.0250

Structure: CS(=O)(=O)COC(=O)/C=C/Br

18
C5H7BrO4S
H 1.1335 0.6861 -1.5469
O 1.8924 -2.1415 0.4038
C -0.3682 1.0730 0.3861
H 2.6233 0.4633 -0.5665
O 2.2895 -1.8022 -2.0311
C -0.1639 -1.9437 -1.1691
Br -3.5053 2.1485 0.7412
C -0.8699 1.5212 1.6948
C 1.5644 0.2346 -0.6569
H -0.1715 -3.0154 -1.3562
O 0.9253 0.6742 0.5232
S 1.5241 -1.5510 -0.8460
H -2.3736 2.2731 2.9512
H -0.5020 -1.3936 -2.0414
O -0.9655 1.0398 -0.6569
H -0.7648 -1.7072 -0.2967
H -0.1673 1.4725 2.5142
C -2.1005 1.9684 1.9531

Structure: CS(=O)(=O)COC(=O)/C=C\Br

28
C9H14O4S
C -0.5348 -3.5115 0.7464
O -1.5820 -1.1613 0.1016
C -1.0131 -3.3813 -2.0327
C 0.0034 1.2186 0.4043
H -0.4822 -2.4371 -2.1017
H 0.2284 5.4891 0.1537
C 0.8131 4.6046 0.3914
H -0.1641 -4.1961 1.5055
H 0.5576 3.6638 2.4483
H -1.0232 1.3301 0.0669
H -1.6021 -3.3355 0.8553
C 0.4454 -0.0155 0.6653
O 0.2119 -2.3182 0.8359
C 0.8363 3.4546 -0.6369
H 1.4522 -0.2114 1.0057
O -1.0208 -5.5971 -0.6637
H 1.6712 3.3872 -1.3299
C -0.4419 -1.1752 0.4923
C 0.2314 3.6053 1.4128
S -0.2613 -4.3886 -0.7962
H -0.8581 3.5975 1.3794
O 1.1465 -4.4339 -1.0469
H -0.9091 -3.9456 -2.9571
H -2.0582 -3.2271 -1.7843
H 1.8232 2.2165 0.8657
H -0.0989 3.4086 -1.1953
H 1.8219 4.9069 0.6671
C 0.8072 2.4526 0.5474

Structure: CS(=O)(=O)COC(=O)/C=C/C1CCC1

24
C7H10O6S
H 1.6821 -1.7030 -2.9944
H 2.6777 -1.8990 -0.8849
H 0.4848 2.4587 0.9499
C 0.1713 -0.1520 -2.6057
H 0.5055 0.8824 -2.6710
C 1.8917 -1.1706 -1.0202
O -1.0466 1.7851 3.1876
S -1.0529 1.0502 1.9586
H -0.1777 -0.9131 2.9019
H 1.3015 1.2399 1.9906
C 0.5518 1.4079 1.2223
C 1.3006 -1.0563 -2.2151
C 1.5737 -0.4593 0.2294
H -1.9686 -0.8568 2.8375
H -0.1967 -0.4272 -3.5942
H -1.0459 -1.2144 1.3488
O 1.9500 -0.8224 1.3138
O 0.8344 0.6725 0.0487
C -1.0441 -0.6751 2.2927
O -1.2739 -1.1243 -0.9362
C -1.0063 -0.1979 -1.6597
O -2.0792 1.3160 0.9875
H -2.3118 0.9347 -0.9580
O -1.7216 0.9241 -1.7300

Structure: CS(=O)(=O)COC(=O)/C=C\CC(=O)O

20
C5H7NO6S
H 2.5420 -1.6014 -0.6336
C -1.4039 0.7817 1.2593
O -0.0360 1.0015 0.9830
H -3.5008 -0.8672 -1.4160
O 0.1376 -1.1389 0.3125
C -2.8743 -0.8893 -0.5271
O 4.8419 -1.1635 -1.2403
O -1.5905 1.2318 -1.3220
H 2.3699 1.3217 0.3685
C 2.8179 -0.5900 -0.3860
O -3.6125 1.5062 0.1170
O 4.6179 0.8518 -0.4508
H -1.7462 1.6359 1.8336
H -1.5657 -0.1525 1.7936
S -2.4248 0.7918 -0.2458
H -3.4454 -1.2495 0.3240
H -1.9771 -1.4762 -0.6897
N 4.1995 -0.2642 -0.7147
C 0.6269 -0.0509 0.4740
C 2.0237 0.3213 0.1606

Structure: CS(=O)(=O)COC(=O)/C=C/[N+](=O)[O-]